Distorted molecules, computed positions (Å) and forces (kcal/mol/Å, ±0.2). Atoms in the order of the SMILES, hydrogens last

# COC/C=C(\C1CC1)C(C)(C)C

Energy above the relaxed shape: 45.9 kcal/mol

32
positions, forces
C 3.087 -3.104 -0.786 19.6 26.8 -28.2
O 1.805 -2.654 -0.838 -35.4 19.8 -3.1
C 1.664 -1.479 -0.081 -43.7 -30.8 65.3
C 0.138 -1.120 -0.153 166.2 147.7 36.0
C -0.261 0.156 -0.041 -10.2 -1.2 -6.4
C 0.595 1.351 0.238 20.0 -7.2 1.7
C 1.756 1.301 1.223 80.0 -30.1 -14.8
C 0.584 2.031 1.591 -18.2 77.8 -9.7
C -1.701 0.504 -0.317 -11.6 12.0 12.2
C -2.530 -0.680 -0.696 -23.6 -19.9 -86.1
C -2.334 1.104 0.916 -119.6 -88.2 -27.5
C -1.782 1.549 -1.409 2.7 19.6 -20.0
H 3.362 -3.390 0.175 16.0 -5.3 47.4
H 3.138 -3.963 -1.372 5.7 -31.3 -28.4
H 3.754 -2.324 -1.186 5.9 -8.2 4.6
H 1.912 -1.782 1.064 -6.6 18.5 -50.7
H 2.350 -0.684 -0.370 -3.1 -0.3 -4.8
H -0.442 -1.837 -0.344 -102.5 -127.9 -33.6
H 0.764 2.017 -0.614 -2.5 -6.2 8.3
H 1.951 0.351 1.772 -5.0 19.3 -15.5
H 2.746 1.827 0.911 -46.8 -18.9 16.2
H -0.078 1.672 2.319 -13.5 -17.0 21.2
H 0.642 3.156 1.629 -2.7 -30.4 -5.8
H -2.140 -1.228 -1.642 -9.2 26.8 27.5
H -2.556 -1.470 -0.015 -0.8 -22.0 37.8
H -3.611 -0.441 -0.963 31.0 2.0 11.8
H -1.970 1.924 1.298 49.0 103.2 33.3
H -2.392 0.401 1.724 9.6 -16.7 11.4
H -3.497 1.261 0.758 50.4 1.4 -3.2
H -1.299 2.512 -1.085 -15.6 -20.1 -9.1
H -1.261 1.187 -2.311 -2.9 4.6 5.0
H -2.846 1.718 -1.695 17.3 2.0 7.4

# COc1ccc([C@H]2C(=O)NC(=O)[C@H]2C2CC2)cc1

Energy above the relaxed shape: 172.8 kcal/mol

33
positions, forces
C 2.442 1.291 -4.373 27.5 35.2 16.9
O 2.874 0.761 -3.141 -2.9 -2.2 49.1
C 1.873 0.344 -2.261 -69.7 23.3 -137.6
C 2.196 -0.066 -1.032 48.6 -53.5 110.8
C 1.261 -0.651 -0.075 -22.1 42.0 -96.8
C -0.139 -0.690 -0.563 132.6 -17.1 67.5
C -1.131 -1.247 0.271 2.5 70.9 95.8
C -0.692 -2.250 1.186 27.5 -107.5 107.4
O -0.018 -3.248 1.053 6.2 19.6 -25.2
N -1.352 -2.137 2.491 -13.2 59.0 -51.7
C -2.130 -1.014 2.481 -100.5 -4.6 150.9
O -2.967 -0.756 3.549 98.3 -19.2 -132.6
C -1.893 -0.239 1.252 29.2 21.7 -1.7
C -1.158 1.072 1.539 63.0 -68.2 3.4
C -1.136 1.828 2.766 -134.0 68.4 40.2
C 0.074 1.090 2.710 -38.8 -76.7 4.5
C -0.361 -0.340 -1.798 -86.9 41.9 -180.0
C 0.480 0.230 -2.848 205.2 -176.1 652.2
H 2.209 0.440 -4.971 -27.4 -1.8 -20.5
H 3.344 1.746 -4.806 -5.5 -4.7 2.0
H 1.745 2.163 -4.201 1.7 -32.3 -12.7
H 3.335 -0.124 -0.747 -54.7 8.8 -15.4
H 1.606 -1.103 0.825 1.3 -0.5 11.9
H -1.872 -1.767 -0.123 -80.5 -44.3 -69.3
H -1.407 -2.767 3.276 8.0 -7.3 -7.4
H -2.756 0.092 0.750 -36.7 0.3 -7.4
H -0.735 1.417 0.629 1.6 22.0 -11.1
H -2.127 1.517 3.482 75.9 19.5 -35.7
H -1.173 2.903 2.487 7.1 -13.6 21.9
H 0.102 0.205 3.388 2.2 16.3 -18.9
H 0.992 1.467 2.426 33.7 22.5 -12.6
H -1.458 -0.531 -2.201 46.6 9.9 22.7
H 0.285 0.447 -3.589 -145.7 148.2 -520.7

# C=CO[C@H](/C=C/CC(=O)O)Cc1ccccc1

Energy above the relaxed shape: 5.8 kcal/mol

33
positions, forces
C 1.400 0.033 3.723 0.2 0.2 1.0
C 2.009 -0.700 2.790 2.4 -3.1 0.0
O 2.012 -0.518 1.448 -2.9 21.7 5.5
C 1.295 0.663 0.985 -38.2 -114.2 -71.3
C -0.205 0.358 1.054 13.6 18.3 7.3
C -1.094 1.341 1.165 -2.9 -0.8 -0.3
C -2.570 1.122 1.125 -0.4 0.5 -0.7
C -3.192 1.696 -0.124 -0.6 -0.8 1.6
O -2.601 2.205 -1.038 0.7 0.7 -1.4
O -4.534 1.567 -0.106 -0.4 0.2 -0.5
C 1.699 0.762 -0.520 1.6 13.1 14.5
C 1.212 -0.335 -1.426 -2.2 -0.7 6.0
C 1.917 -1.532 -1.544 0.9 0.3 0.6
C 1.449 -2.553 -2.362 -0.2 0.2 -0.6
C 0.265 -2.390 -3.075 0.4 -1.1 -0.1
C -0.445 -1.201 -2.964 -0.1 0.6 -0.2
C 0.025 -0.180 -2.145 0.1 0.7 0.3
H 0.786 0.890 3.502 0.0 0.1 0.3
H 1.522 -0.257 4.754 -0.1 0.0 0.1
H 2.602 -1.566 3.046 -0.5 -0.3 0.6
H 1.557 1.491 1.495 22.3 63.5 41.4
H -0.531 -0.672 0.952 5.5 0.7 -0.6
H -0.752 2.369 1.242 -0.5 -0.5 0.4
H -3.077 1.574 1.980 0.1 -0.1 -0.2
H -2.809 0.058 1.150 0.0 0.1 -0.1
H -4.854 1.943 -0.936 0.0 -0.2 0.3
H 1.301 1.719 -0.860 1.1 0.5 -2.8
H 2.788 0.821 -0.542 0.5 0.2 -1.6
H 2.835 -1.662 -0.986 -0.4 -0.1 0.0
H 2.009 -3.474 -2.446 0.1 -0.1 0.0
H -0.096 -3.183 -3.716 0.1 0.4 0.4
H -1.363 -1.064 -3.519 -0.1 0.0 0.0
H -0.534 0.744 -2.058 0.0 -0.2 0.0